**Conformers of C#Cc1cc(SC)c(C(=O)O)o1, computed (gas phase, atoms numbered as in the SMILES, hydrogens last, from a machine-learned potential, ±0.1 kcal/mol)**

| conformer | shape | energy above the lowest (kcal/mol) |
| --- | --- | --- |
| 1 | C4-C5-S6-C7 -127°; C5-C8-C9-O10 -3°; C8-C9-O11-H18 -179° | 0.00 |
| 2 | C4-C5-S6-C7 -81°; C5-C8-C9-O10 -177°; C8-C9-O11-H18 2° | 1.10 |
| 3 | C4-C5-S6-C7 131°; C5-C8-C9-O10 3°; C8-C9-O11-H18 0° | 1.41 |
| 4 | C4-C5-S6-C7 114°; C5-C8-C9-O10 -174°; C8-C9-O11-H18 -178° | 1.50 |